**Calculated isomers (gas phase, 298.15 K)**

**C7H8N8O3 (±0.012 eV)**

isomer: enthalpy above the lowest of these (eV)
CN(O)c1nc(O)n(/C=N/c2n[nH]c(C=O)n2)n1: 0.000
CN(O)c1nc(O)n(/C=N\c2n[nH]c(C=O)n2)n1: 0.465

**C18H24N2O (±0.013 eV)**

N#Cc1cc(CCC[C@H]2CC[C@H]3[C@H]4OCCC[C@@H]4[C@@H]23)c[nH]1: 0.000
N#Cc1cc(CCC[C@H]2CC[C@@H]3[C@H]4OCCC[C@@H]4[C@H]23)c[nH]1: 0.089
N#Cc1cc(CCC[C@H]2CC[C@H]3[C@H]4OCCC[C@H]4[C@H]23)c[nH]1: 0.531

**C12H17ClN2O4S2 (±0.013 eV)**

CS(=O)(=O)[C@H]1C[C@H]([C@@H](O)c2ccnc([C@H](O)Cl)c2)NCS1: 0.000
CS(=O)(=O)[C@H]1C[C@@H]([C@@H](O)c2ccnc([C@H](O)Cl)c2)NCS1: 0.093
CS(=O)(=O)[C@H]1C[C@@H]([C@H](O)c2ccnc([C@H](O)Cl)c2)NCS1: 0.162

**C7H11P (±0.008 eV)**

C#C/C=C(\C)P(C)C: 0.000
C#C/C=C(/C)P(C)C: 0.063

**C13H14O2 (±0.03 eV)**

CC(=O)CCC(=O)/C=C/c1ccccc1: 0.000
C=C(C)C(=O)CC(=O)c1ccc(C)cc1: 0.032
O=C1O[C@H](C2CC2)C[C@@H]1c1ccccc1: 0.143
COc1ccc([C@@H]2C=C[C@@H](O)C=C2)cc1: 1.086
C=CC/C=C/[C@H](C=O)Oc1ccccc1: 1.657
C=C[C@H](C#CC)OC/C=C/c1ccco1: 3.604

**C8H11F3O2 (±0.02 eV)**

CC(C)CC(=O)/C=C(\O)C(F)(F)F: 0.000
OCCC1=CCC[C@H]1OC(F)(F)F: 0.384
O[C@H]1C[C@H](OC(F)(F)F)[C@@H]2CC[C@@H]21: 0.573